Geometry (computed, isolated molecules, Å, at the energy minimum)

58
C19H34N2O2S
C 0.45 -0.01 -3.47
H 0.89 0.69 2.24
H -1.40 -1.23 1.92
C 3.34 -0.38 0.08
H -1.41 -2.92 2.41
C -0.80 -2.14 1.96
C 1.26 0.04 1.46
H 0.99 -0.27 -4.37
H 0.46 -0.08 0.73
H -1.62 1.14 1.64
N -0.40 -2.48 0.58
H -3.90 0.13 1.64
C -0.89 0.69 -3.77
H -3.91 1.71 2.43
H 1.66 -1.26 -0.93
C 0.44 -1.92 2.83
H 2.82 -2.96 1.28
C -0.81 2.89 -0.21
H 0.76 -2.86 3.27
H -1.82 -0.25 -0.32
H 2.19 3.19 0.97
C 2.51 -1.59 -0.34
H 3.10 -2.26 -0.96
O 2.04 1.58 -0.28
C 2.01 -2.34 0.90
O 0.26 2.76 0.73
C 2.46 0.68 0.75
C 1.60 -1.34 2.03
H -2.89 3.34 -0.02
H 3.83 0.09 -0.78
H 0.18 -1.26 3.66
C -2.37 1.48 0.92
H -2.40 -0.47 -2.88
H -0.17 -2.16 -3.29
H 1.12 0.50 -2.78
H -0.39 -1.21 -1.81
H 3.06 1.25 1.47
H 1.56 3.47 -0.69
C -2.09 2.94 0.61
H -1.02 1.05 -4.79
H -1.98 3.58 1.48
C 0.84 -3.26 0.55
H -0.64 3.79 -0.81
C -2.10 0.80 -0.43
H -3.00 0.86 -1.03
H 2.46 -1.22 2.70
H 0.81 -4.12 1.24
C -3.75 1.20 1.47
H 4.11 -0.69 0.77
S -1.31 2.16 -2.80
H 0.97 -3.65 -0.45
H -0.03 1.09 -1.11
C 1.55 2.81 0.17
C -0.39 -1.17 -2.90
H -4.52 1.54 0.78
H -1.15 -3.00 0.13
C -0.97 1.63 -1.10
N -1.60 -0.57 -3.49

Structure: C[C@@H]1C[C@@H](OCO[C@@H]2CC[C@@H]3CNCC[C@@H]3C2)[C@H](S[C@H]2CCN2)C1